# Computed conformers of C=C(C)C1=CCCC1 (isolated molecules, atoms numbered as in the SMILES, hydrogens last, machine-learned potential, ±0.004 eV)

conformer: shape; relative energy (eV)
- 1: C1-C2-C4-C5 -175°; 0.000
- 2: C1-C2-C4-C5 40°; 0.134